Computed bond dissociation enthalpies (gas phase, 298.15 K, ±0.02 eV):

COC(N)CCN:

{"bond": "N-H", "radicals_formed": "COC([NH])CCN + hydrogen atom ([H])", "bond_dissociation_enthalpy_ev": 4.381}
{"bond": "C-H", "radicals_formed": "COC(N)[CH]CN + hydrogen atom ([H])", "bond_dissociation_enthalpy_ev": 4.363}
{"bond": "N-H", "radicals_formed": "COC(N)CC[NH] + hydrogen atom ([H])", "bond_dissociation_enthalpy_ev": 4.312}
{"bond": "C-H", "radicals_formed": "[CH2]OC(N)CCN + hydrogen atom ([H])", "bond_dissociation_enthalpy_ev": 4.138}
{"bond": "C-H", "radicals_formed": "CO[C](N)CCN + hydrogen atom ([H])", "bond_dissociation_enthalpy_ev": 4.084}
{"bond": "C-H", "radicals_formed": "COC(N)C[CH]N + hydrogen atom ([H])", "bond_dissociation_enthalpy_ev": 3.917}
{"bond": "C-N", "radicals_formed": "CO[CH]CCN + amino radical ([NH2])", "bond_dissociation_enthalpy_ev": 3.800}
{"bond": "C-C", "radicals_formed": "CO[CH]N + [CH2]CN", "bond_dissociation_enthalpy_ev": 3.758}
{"bond": "C-N", "radicals_formed": "[CH2]CC(N)OC + amino radical ([NH2])", "bond_dissociation_enthalpy_ev": 3.704}
{"bond": "C-O", "radicals_formed": "methoxy radical (C[O]) + N[CH]CCN", "bond_dissociation_enthalpy_ev": 3.697}
{"bond": "C-C", "radicals_formed": "[CH2]C(N)OC + [CH2]N", "bond_dissociation_enthalpy_ev": 3.615}
{"bond": "C-O", "radicals_formed": "methyl radical ([CH3]) + NCCC(N)[O]", "bond_dissociation_enthalpy_ev": 3.607}

CP(C)C1CCCO1:

{"bond": "C-H", "radicals_formed": "CP(C)C1C[CH]CO1 + hydrogen atom ([H])", "bond_dissociation_enthalpy_ev": 4.266}
{"bond": "C-H", "radicals_formed": "[CH2]P(C)C1CCCO1 + hydrogen atom ([H])", "bond_dissociation_enthalpy_ev": 4.242}
{"bond": "C-H", "radicals_formed": "CP(C)C1[CH]CCO1 + hydrogen atom ([H])", "bond_dissociation_enthalpy_ev": 4.208}
{"bond": "C-H", "radicals_formed": "CP(C)C1CC[CH]O1 + hydrogen atom ([H])", "bond_dissociation_enthalpy_ev": 4.060}
{"bond": "C-H", "radicals_formed": "CP(C)[C]1CCCO1 + hydrogen atom ([H])", "bond_dissociation_enthalpy_ev": 3.863}
{"bond": "C-P", "radicals_formed": "methyl radical ([CH3]) + C[P]C1CCCO1", "bond_dissociation_enthalpy_ev": 3.274}
{"bond": "C-P", "radicals_formed": "C[P]C + [CH]1CCCO1", "bond_dissociation_enthalpy_ev": 2.903}